# Computed heats of reaction (gas phase, 298.15 K, ±0.03 eV)

| reaction | ΔH (eV) | Gibbs energy of reaction (eV) |
| --- | --- | --- |
| CC(=O)NN1CCOC(S)C1 + ClCl -> CC(=O)NN1CCOC(S)C1Cl + Cl | -1.469 | -1.412 |
| CC(=O)NN1CCOC(S)C1 + O -> CC(=O)O + NN1CCOC(S)C1 | 0.127 | 0.071 |
| CC(=O)NN1CCOC(S)C1 + ClCl -> CC(=O)NN1CCOC(S)(Cl)C1 + Cl | -1.315 | -1.269 |
| CC(=O)NN1CCOC(S)C1 + C -> CC + O=CNN1CCOC(S)C1 | 0.349 | 0.340 |
| CC(=O)NN1CCOC([N+](=O)[O-])C1 + C -> CC + O=CNN1CCOC([N+](=O)[O-])C1 | 0.400 | 0.391 |
| CC(=O)NN1CCOC([N+](=O)[O-])C1 + 3 [H][H] -> CC(=O)NN1CCOC(N)C1 + 2 O | -4.764 | -4.624 |
| CC(=O)NN1CCOC([N+](=O)[O-])C1 + ClCl -> O=C(CCl)NN1CCOC([N+](=O)[O-])C1 + Cl | -1.117 | -1.062 |
| CC(=O)NN1CCOC([N+](=O)[O-])C1 + O -> CC(=O)O + NN1CCOC([N+](=O)[O-])C1 | 0.149 | 0.093 |
| CC(=O)NN1CCOC([N+](=O)[O-])C1 + ClCl -> CC(=O)NN1CC([N+](=O)[O-])OCC1Cl + Cl | -1.219 | -1.202 |
| CC(=O)OC1CN(C#N)CCO1 + ClCl -> N#CN1CCOC(OC(=O)CCl)C1 + Cl | -0.899 | -0.899 |
| CC(=O)OC1CN(C#N)CCO1 + C -> CC + N#CN1CCOC(OC=O)C1 | 0.496 | 0.463 |
| CC(=O)OC1CN(C#N)CCO1 + ClCl -> CC(=O)OC1CN(C#N)CC(Cl)O1 + Cl | -1.196 | -1.209 |
| CC(=O)OC1CN(C#N)CCO1 + O -> CC(=O)OC1CN(C(N)=O)CCO1 | -1.349 | -0.847 |
| CC(=O)OC1CN(C#N)CCO1 + O -> CC(=O)O + N#CN1CCOC(O)C1 | 0.076 | -0.024 |